## Geometry (computed, isolated molecules, Å, at the energy minimum)

27
C9H13N3OS
N 0.2314 -0.1902 0.0559
H -3.4439 1.2044 0.5795
O 1.8751 -3.9915 0.6679
H -1.8772 -0.3164 -1.6178
C 2.1893 1.6883 0.2393
H -0.7708 -2.4114 0.9670
C -2.4016 0.9554 0.7750
H 4.4169 1.9964 0.6014
S 3.4549 2.8935 0.3601
C -1.5238 1.4189 -0.3852
C -1.9633 0.7667 -1.6942
H -2.3209 -0.1242 0.8948
H 2.8978 -1.8710 0.6587
H -2.1051 1.4270 1.7112
H -0.4807 -2.5662 -0.7456
H -1.6099 2.5029 -0.4836
C -0.0780 1.1064 -0.1061
H -0.5633 -4.0418 0.2614
C -0.2476 -3.0049 0.2214
H -3.0018 1.0168 -1.9081
C 1.5041 -0.4630 0.2998
H -1.3498 1.1009 -2.5302
C 0.8806 2.1000 -0.0224
N 1.9105 -1.7703 0.4800
H 0.6295 3.1419 -0.1522
C 1.2307 -2.9827 0.4701
N 2.5167 0.4141 0.4020

Structure: CC(=O)Nc1nc(S)cc(C(C)C)n1